**Effects of one substituent (computed, gas phase)**

Length of the C-N bond

substituent    molecule                                  length of the C-N bond (Å)
fluoro         CC(=O)Nc1cccc(S(=O)(=O)NCF)c1             1.416
nitro          CC(=O)Nc1cccc(S(=O)(=O)NC[N+](=O)[O-])c1  1.416
cyano          CC(=O)Nc1cccc(S(=O)(=O)NCC#N)c1           1.453
hydroxy        CC(=O)Nc1cccc(S(=O)(=O)NCO)c1             1.454
mercapto       CC(=O)Nc1cccc(S(=O)(=O)NCS)c1             1.456
methylthio     CSCNS(=O)(=O)c1cccc(NC(C)=O)c1            1.458
H              CNS(=O)(=O)c1cccc(NC(C)=O)c1              1.459
ethynyl        C#CCNS(=O)(=O)c1cccc(NC(C)=O)c1           1.461
ethyl          CCCNS(=O)(=O)c1cccc(NC(C)=O)c1            1.462
isopropyl      CC(=O)Nc1cccc(S(=O)(=O)NCC(C)C)c1         1.462
vinyl          C=CCNS(=O)(=O)c1cccc(NC(C)=O)c1           1.465
dimethylamino  CC(=O)Nc1cccc(S(=O)(=O)NCN(C)C)c1         1.476

Length of the C:C bond

substituent      molecule                     length of the C:C bond (Å)
dimethylamino    CN(C)c1nc(C(=O)O)cs1         1.356
methyl           Cc1nc(C(=O)O)cs1             1.360
cyclopropyl      O=C(O)c1csc(C2CC2)n1         1.361
ethyl            CCc1nc(C(=O)O)cs1            1.362
bromo            O=C(O)c1csc(Br)n1            1.362
benzyl           O=C(O)c1csc(Cc2ccccc2)n1     1.362
phenyl           O=C(O)c1csc(-c2ccccc2)n1     1.362
H                O=C(O)c1cscn1                1.363
trifluoromethyl  O=C(O)c1csc(C(F)(F)F)n1      1.364
acetyl           CC(=O)c1nc(C(=O)O)cs1        1.368
nitro            O=C(O)c1csc([N+](=O)[O-])n1  1.368
carboxy          O=C(O)c1csc(C(=O)O)n1        1.370

substituent      molecule                   length of the C:C bond (Å)
mercapto         Fc1c[nH]c(S)n1             1.360
acetoxy          CC(=O)Oc1nc(F)c[nH]1       1.360
acetamido        CC(=O)Nc1nc(F)c[nH]1       1.361
tert-butyl       CC(C)(C)c1nc(F)c[nH]1      1.361
chloro           Fc1c[nH]c(Cl)n1            1.362
isopropyl        CC(C)c1nc(F)c[nH]1         1.362
H                Fc1c[nH]cn1                1.364
ethynyl          C#Cc1nc(F)c[nH]1           1.368
trifluoromethyl  Fc1c[nH]c(C(F)(F)F)n1      1.368
carboxy          O=C(O)c1nc(F)c[nH]1        1.372
methoxycarbonyl  COC(=O)c1nc(F)c[nH]1       1.373
nitro            O=[N+]([O-])c1nc(F)c[nH]1  1.373